Computed conformers of CS(=O)(=O)CC(=O)SCc1ccncc1 (gas phase, atoms numbered as in the SMILES, hydrogens last, from a machine-learned potential, ±0.1 kcal/mol)

conformer: shape, ΔE (kcal/mol)
- 1: C1-S2-C5-C6 -55°; S2-C5-C6-O7 86°; C5-C6-S8-C9 165°; C6-S8-C9-C10 -64°; S8-C9-C10-C11 131°, 0.00
- 2: C1-S2-C5-C6 -70°; S2-C5-C6-O7 68°; C5-C6-S8-C9 -179°; C6-S8-C9-C10 82°; S8-C9-C10-C11 -105°, 0.02
- 3: C1-S2-C5-C6 -70°; S2-C5-C6-O7 70°; C5-C6-S8-C9 177°; C6-S8-C9-C10 -177°; S8-C9-C10-C11 76°, 0.83
- 4: C1-S2-C5-C6 -69°; S2-C5-C6-O7 69°; C5-C6-S8-C9 178°; C6-S8-C9-C10 177°; S8-C9-C10-C11 -93°, 0.83
- 5: C1-S2-C5-C6 59°; S2-C5-C6-O7 75°; C5-C6-S8-C9 169°; C6-S8-C9-C10 -85°; S8-C9-C10-C11 91°, 1.37